Isomers, calculated (isolated molecules, 298.15 K, ±0.3 kcal/mol):

C14H13Cl

| isomer | enthalpy above the lowest of these (kcal/mol) |
| --- | --- |
| CC#C/C=C\[C@H]1C[C@@H]1c1ccc(Cl)cc1 | 0.0 |
| CC#C/C=C\[C@H]1C[C@H]1c1ccc(Cl)cc1 | 0.2 |
| CC#C/C=C/[C@H]1C[C@@H]1c1ccc(Cl)cc1 | 0.6 |
| CC#C/C=C/[C@H]1C[C@H]1c1ccc(Cl)cc1 | 0.8 |

C11H12F3NO2

| isomer | enthalpy above the lowest of these (kcal/mol) |
| --- | --- |
| N[C@](O)(C[C@H]1CO1)c1ccc(C(F)(F)F)cc1 | 0.0 |
| N[C@](O)(C[C@@H]1CO1)c1ccc(C(F)(F)F)cc1 | 0.4 |